Reaction enthalpies from bond strengths (calculated, isolated molecules, 298.15 K, bond dissociation enthalpies in kcal/mol, ±0.6 kcal/mol)

C[Si](C)(C)C1([N+](=O)[O-])SNC(N)C1F + Cl → C[Si](C)(CCl)C1([N+](=O)[O-])SNC(N)C1F + [H][H]: ΔH 19.2 kcal/mol
  broken: C-H in C[Si](C)(C)C1([N+](=O)[O-])SNC(N)C1F 101.0, Cl-H in Cl 103.0
  formed: C-Cl in C[Si](C)(CCl)C1([N+](=O)[O-])SNC(N)C1F 80.7, H-H in [H][H] 104.1